Relaxed molecules, calculated positions (Å). Atoms in the order of the SMILES, hydrogens last

# CC(=O)C1=CCC1

Bonds of each atom but hydrogen, with their lengths:
C1: C2 1.508, H8 1.090, H9 1.086, H10 1.090
C2: C1 1.508, O3 1.216, C4 1.470
O3: C2 1.216
C4: C2 1.470, C5 1.347, C7 1.512
C5: C4 1.347, C6 1.513, H11 1.081
C6: C5 1.513, C7 1.565, H12 1.089, H13 1.088
C7: C4 1.512, C6 1.565, H14 1.088, H15 1.087

Double bonds: C2=O3, C4=C5

atom,x (Å),y (Å),z (Å)
C1,-1.495,-0.571,-1.791
C2,-0.168,0.062,-1.457
O3,0.569,0.517,-2.311
C4,0.216,0.114,-0.039
C5,-0.368,-0.292,1.105
C6,0.772,0.189,1.976
C7,1.447,0.662,0.646
H8,-1.518,-1.601,-1.434
H9,-1.645,-0.550,-2.866
H10,-2.301,-0.033,-1.293
H11,-1.305,-0.783,1.329
H12,0.520,0.988,2.671
H13,1.309,-0.593,2.509
H14,2.378,0.156,0.398
H15,1.588,1.736,0.557

# C=C/C=C\N(C)C[SiH3]

Bonds of each atom but hydrogen, with their lengths:
C1: C2 1.341, H9 1.080, H10 1.082
C2: C1 1.341, C3 1.450, H11 1.083
C3: C2 1.450, C4 1.349, H12 1.082
C4: C3 1.349, N5 1.395, H13 1.085
N5: C4 1.395, C6 1.452, C7 1.469
C6: N5 1.452, H14 1.088, H15 1.086, H16 1.098
C7: N5 1.469, Si8 1.881, H17 1.090, H18 1.099
Si8: C7 1.881, H19 1.478, H20 1.478, H21 1.475

Double bonds: C1=C2, C3=C4

atom,x (Å),y (Å),z (Å)
C1,2.602,-1.480,1.688
C2,1.518,-0.832,1.237
C3,1.389,0.612,1.226
C4,0.384,1.321,0.673
N5,-0.668,0.826,-0.098
C6,-1.657,1.826,-0.460
C7,-0.340,-0.054,-1.228
Si8,-1.526,-1.511,-1.323
H9,2.640,-2.559,1.717
H10,3.471,-0.940,2.039
H11,0.667,-1.413,0.903
H12,2.146,1.178,1.753
H13,0.348,2.390,0.853
H14,-2.536,1.336,-0.873
H15,-1.962,2.380,0.423
H16,-1.270,2.529,-1.209
H17,0.676,-0.430,-1.110
H18,-0.347,0.521,-2.164
H19,-2.924,-1.033,-1.340
H20,-1.275,-2.287,-2.556
H21,-1.335,-2.384,-0.149

# CC(C)CSSCCCO

Bonds of each atom but hydrogen, with their lengths:
C1: C2 1.525, H11 1.090, H12 1.091, H13 1.089
C2: C1 1.525, C3 1.520, C4 1.523, H14 1.095
C3: C2 1.520, H15 1.091, H16 1.090, H17 1.091
C4: C2 1.523, S5 1.817, H18 1.095, H19 1.089
S5: C4 1.817, S6 2.034
S6: S5 2.034, C7 1.820
C7: S6 1.820, C8 1.519, H20 1.089, H21 1.087
C8: C7 1.519, C9 1.512, H22 1.092, H23 1.093
C9: C8 1.512, O10 1.423, H24 1.093, H25 1.092
O10: C9 1.423, H26 0.959

atom,x (Å),y (Å),z (Å)
C1,-0.352,-2.812,-2.281
C2,-0.275,-1.510,-1.490
C3,-1.617,-0.796,-1.496
C4,0.840,-0.646,-2.063
S5,1.163,0.922,-1.203
S6,1.860,0.324,0.612
C7,0.378,0.292,1.668
C8,-0.317,1.635,1.813
C9,0.537,2.685,2.487
O10,0.881,2.198,3.779
H11,0.598,-3.346,-2.260
H12,-0.603,-2.611,-3.324
H13,-1.119,-3.469,-1.874
H14,-0.002,-1.756,-0.459
H15,-1.580,0.135,-0.929
H16,-2.394,-1.428,-1.065
H17,-1.913,-0.553,-2.518
H18,0.595,-0.336,-3.084
H19,1.777,-1.200,-2.097
H20,0.761,-0.041,2.632
H21,-0.309,-0.461,1.291
H22,-0.619,2.001,0.830
H23,-1.226,1.490,2.402
H24,-0.026,3.619,2.565
H25,1.436,2.871,1.895
H26,1.520,2.796,4.170

# COc1ccc([SiH2]OCC2CCC2)cc1

Bonds of each atom but hydrogen, with their lengths:
C1: O2 1.415, H16 1.085, H17 1.090, H18 1.090
O2: C1 1.415, C3 1.356
C3: O2 1.356, C4 1.398, C15 1.392
C4: C3 1.398, C5 1.383, H19 1.080
C5: C4 1.383, C6 1.406, H20 1.084
C6: C5 1.406, Si7 1.853, C14 1.394
Si7: C6 1.853, O8 1.639, H21 1.482, H22 1.472
O8: Si7 1.639, C9 1.423
C9: O8 1.423, C10 1.508, H23 1.095, H24 1.095
C10: C9 1.508, C11 1.545, C13 1.544, H25 1.092
C11: C10 1.545, C12 1.545, H26 1.089, H27 1.088
C12: C11 1.545, C13 1.546, H28 1.089, H29 1.088
C13: C10 1.544, C12 1.546, H30 1.089, H31 1.087
C14: C6 1.394, C15 1.396, H32 1.083
C15: C3 1.392, C14 1.396, H33 1.078

Aromatic bonds: C3:C4, C3:C15, C4:C5, C5:C6, C6:C14, C14:C15

atom,x (Å),y (Å),z (Å)
C1,1.211,-0.764,-5.448
O2,1.833,-0.752,-4.177
C3,1.039,-0.973,-3.100
C4,1.687,-0.965,-1.861
C5,0.962,-1.184,-0.704
C6,-0.425,-1.414,-0.737
Si7,-1.391,-1.697,0.819
O8,-1.146,-0.486,1.896
C9,-1.406,0.872,1.561
C10,-0.637,1.784,2.484
C11,0.890,1.595,2.622
C12,0.746,1.935,4.122
C13,-0.755,1.584,4.010
C14,-1.045,-1.410,-1.986
C15,-0.333,-1.196,-3.167
H16,2.001,-0.577,-6.168
H17,0.753,-1.732,-5.653
H18,0.456,0.019,-5.525
H19,2.752,-0.787,-1.836
H20,1.484,-1.171,0.246
H21,-2.817,-1.799,0.428
H22,-0.968,-2.914,1.530
H23,-1.114,1.066,0.524
H24,-2.480,1.063,1.653
H25,-0.866,2.818,2.216
H26,1.152,0.547,2.482
H27,1.539,2.219,2.011
H28,0.892,2.999,4.303
H29,1.345,1.367,4.830
H30,-0.930,0.534,4.238
H31,-1.469,2.200,4.551
H32,-2.113,-1.576,-2.052
H33,-0.853,-1.202,-4.111

# O=P(O)(O)OC[C@@H](O)c1ccco1

Bonds of each atom but hydrogen, with their lengths:
O1: P2 1.461
P2: O1 1.461, O3 1.572, O4 1.569, O5 1.588
O3: P2 1.572, H14 0.960
O4: P2 1.569, H15 0.968
O5: P2 1.588, C6 1.429
C6: O5 1.429, C7 1.523, H16 1.087, H17 1.089
C7: C6 1.523, O8 1.427, C9 1.486, H18 1.089
O8: C7 1.427, H19 0.967
C9: C7 1.486, C10 1.356, O13 1.365
C10: C9 1.356, C11 1.432, H20 1.076
C11: C10 1.432, C12 1.354, H21 1.075
C12: C11 1.354, O13 1.361, H22 1.074
O13: C9 1.365, C12 1.361

Double bond: O1=P2
Aromatic bonds: C9:C10, C9:O13, C10:C11, C11:C12, C12:O13

atom,x (Å),y (Å),z (Å)
O1,0.944,1.121,2.608
P2,0.028,0.048,2.989
O3,0.304,-0.642,4.374
O4,-1.484,0.417,3.187
O5,0.042,-1.160,1.959
C6,0.462,-0.917,0.615
C7,-0.645,-0.245,-0.186
O8,-1.072,0.957,0.454
C9,-0.212,-0.015,-1.589
C10,-0.702,-0.403,-2.792
C11,0.174,0.149,-3.781
C12,1.125,0.830,-3.098
O13,0.913,0.739,-1.757
H14,1.212,-0.500,4.650
H15,-1.825,0.734,2.338
H16,0.692,-1.888,0.183
H17,1.357,-0.296,0.617
H18,-1.522,-0.891,-0.203
H19,-0.292,1.500,0.630
H20,-1.582,-1.001,-2.952
H21,0.102,0.055,-4.849
H22,1.980,1.406,-3.398

# O=C[C@@H](/C=C\C1CCC1)[N+](=O)[O-]

Bonds of each atom but hydrogen, with their lengths:
O1: C2 1.202
C2: O1 1.202, C3 1.526, H13 1.101
C3: C2 1.526, C4 1.501, N10 1.498, H14 1.084
C4: C3 1.501, C5 1.336, H15 1.082
C5: C4 1.336, C6 1.484, H16 1.087
C6: C5 1.484, C7 1.553, C9 1.549, H17 1.090
C7: C6 1.553, C8 1.544, H18 1.086, H19 1.090
C8: C7 1.544, C9 1.543, H20 1.088, H21 1.089
C9: C6 1.549, C8 1.543, H22 1.090, H23 1.087
N10: C3 1.498, O11 1.224, O12 1.218
O11: N10 1.224
O12: N10 1.218

Double bonds: O1=C2, C4=C5, N10=O11

atom,x (Å),y (Å),z (Å)
O1,-2.807,0.241,-0.075
C2,-2.378,1.265,0.385
C3,-1.098,1.283,1.216
C4,0.059,1.648,0.332
C5,0.798,0.746,-0.320
C6,0.643,-0.730,-0.312
C7,0.258,-1.415,-1.652
C8,1.218,-2.567,-1.286
C9,1.921,-1.605,-0.305
N10,-1.256,2.309,2.296
O11,-1.403,3.468,1.932
O12,-1.259,1.919,3.450
H13,-2.845,2.246,0.205
H14,-0.979,0.328,1.714
H15,0.229,2.708,0.201
H16,1.588,1.128,-0.961
H17,-0.045,-1.062,0.466
H18,-0.794,-1.637,-1.807
H19,0.635,-0.838,-2.497
H20,1.814,-3.002,-2.085
H21,0.697,-3.364,-0.758
H22,2.743,-1.079,-0.791
H23,2.261,-1.993,0.652